# Heats of reaction, calculated (isolated molecules, 298.15 K, ±0.9 kcal/mol)

reaction: heat of reaction (kcal/mol); ΔG (kcal/mol)
COCC=Cc1cccc(C2CC2)c1 + ClCl -> COCC=Cc1cccc(C2CC2)c1Cl + Cl: -28.3; -27.4
COCC=Cc1cccc(C2CC2)c1 + C -> C=CCOC + Cc1cccc(C2CC2)c1: 7.3; 4.5
COCC=Cc1cccc(Cc2ccccc2)c1 + O -> COCC(O)Cc1cccc(Cc2ccccc2)c1: -10.3; 0.7
COCC=Cc1cccc(Cc2ccccc2)c1 + Cl -> COCCC(Cl)c1cccc(Cc2ccccc2)c1: -14.2; -3.7